Calculated heats of reaction (isolated molecules, 298.15 K, machine-learned potential, ±3 kJ/mol)

| reaction | ΔH (kJ/mol) | Gibbs energy of reaction (kJ/mol) |
| --- | --- | --- |
| NC(=O)COC(=O)CC(=O)O + ClCl = NC(=O)COC(=O)C(Cl)C(=O)O + Cl | -85 | -81 |
| NC(=O)COC(=O)CC(=O)O = CC(=O)OCC(N)=O + O=C=O | -31 | -83 |